**Electron affinities of radicals, computed (gas phase, 298.15 K, machine-learned potential, ±0.4 kcal/mol)**

{"radical": "O=C([CH]S)C=CCCl", "anion": "O=C(C=CCCl)[CH-]S", "electron_affinity_kcal_per_mol": 50.5}
{"radical": "O=C(C=CCCl)C[S]", "anion": "O=C(C=CCCl)C[S-]", "electron_affinity_kcal_per_mol": 63.3}
{"radical": "[CH2]S(=O)CC(N)=S", "anion": "[CH2-]S(=O)CC(N)=S", "electron_affinity_kcal_per_mol": 55.3}
{"radical": "CS(=O)[CH]C(N)=S", "anion": "CS(=O)[CH-]C(N)=S", "electron_affinity_kcal_per_mol": 63.6}
{"radical": "CS(=O)CC([NH])=S", "anion": "CS(=O)CC([NH-])=S", "electron_affinity_kcal_per_mol": 77.4}
{"radical": "[C]#Cc1nnn[nH]1", "anion": "[C-]#Cc1nnn[nH]1", "electron_affinity_kcal_per_mol": 95.8}
{"radical": "C#CC1=NN=N[N]1", "anion": "C#Cc1nnn[n-]1", "electron_affinity_kcal_per_mol": 96.6}